## Bond dissociation enthalpy by substituent (calculated, gas phase, 298.15 K, ±0.4 kcal/mol)

{"substituent": "mercapto", "molecule": "NCCC#CCS", "product": "NCCC#C[CH]S + [H]", "bond_dissociation_enthalpy_kcal_per_mol": 84.3}
{"substituent": "fluoro", "molecule": "NCCC#CCF", "product": "NCCC#C[CH]F + [H]", "bond_dissociation_enthalpy_kcal_per_mol": 88.9}
{"substituent": "phenyl", "molecule": "NCCC#CCc1ccccc1", "product": "NCCC#C[CH]c1ccccc1 + [H]", "bond_dissociation_enthalpy_kcal_per_mol": 78.6}
{"substituent": "acetoxy", "molecule": "CC(=O)OCC#CCCN", "product": "CC(=O)O[CH]C#CCCN + [H]", "bond_dissociation_enthalpy_kcal_per_mol": 87.9}
{"substituent": "H", "molecule": "CC#CCCN", "product": "[CH2]C#CCCN + [H]", "bond_dissociation_enthalpy_kcal_per_mol": 90.8}